Calculated conformers (gas phase, atoms numbered as in the SMILES, hydrogens last, ±0.4 kJ/mol):

CC(=O)NCN(CNN)[C@@H]1CCC[C@@H]2CCC[C@@H]2CC1

| conformer | shape | energy above the lowest (kJ/mol) |
| --- | --- | --- |
| 1 | C1-C2-N4-C5 -178°; C2-N4-C5-N6 -102°; N4-C5-N6-C7 -73°; C5-N6-C7-N8 -70°; N6-C7-N8-N9 -78° | 0.00 |
| 2 | C1-C2-N4-C5 -177°; C2-N4-C5-N6 83°; N4-C5-N6-C7 65°; C5-N6-C7-N8 56°; N6-C7-N8-N9 -178° | 4.00 |
| 3 | C1-C2-N4-C5 8°; C2-N4-C5-N6 115°; N4-C5-N6-C7 -76°; C5-N6-C7-N8 157°; N6-C7-N8-N9 180° | 6.56 |
| 4 | C1-C2-N4-C5 -7°; C2-N4-C5-N6 -115°; N4-C5-N6-C7 74°; C5-N6-C7-N8 -153°; N6-C7-N8-N9 51° | 9.22 |
| 5 | C1-C2-N4-C5 172°; C2-N4-C5-N6 -84°; N4-C5-N6-C7 127°; C5-N6-C7-N8 -88°; N6-C7-N8-N9 166°; hydrogen bond N8-H···O3 2.07 Å | 12.36 |

CC(=O)NCN(CNN)[C@@H]1CCC[C@H]2CCC[C@@H]2CC1

| conformer | shape | energy above the lowest (kJ/mol) |
| --- | --- | --- |
| 1 | C1-C2-N4-C5 -178°; C2-N4-C5-N6 98°; N4-C5-N6-C7 -57°; C5-N6-C7-N8 -66°; N6-C7-N8-N9 -49°; hydrogen bond N8-H···O3 2.18 Å | 0.00 |
| 2 | C1-C2-N4-C5 179°; C2-N4-C5-N6 -180°; N4-C5-N6-C7 85°; C5-N6-C7-N8 -69°; N6-C7-N8-N9 -49°; hydrogen bond N9-H···N6 2.27 Å | 1.38 |
| 3 | C1-C2-N4-C5 179°; C2-N4-C5-N6 -109°; N4-C5-N6-C7 -157°; C5-N6-C7-N8 78°; N6-C7-N8-N9 74° | 2.40 |
| 4 | C1-C2-N4-C5 -178°; C2-N4-C5-N6 128°; N4-C5-N6-C7 141°; C5-N6-C7-N8 -76°; N6-C7-N8-N9 180° | 19.70 |
| 5 | C1-C2-N4-C5 176°; C2-N4-C5-N6 -166°; N4-C5-N6-C7 66°; C5-N6-C7-N8 -126°; N6-C7-N8-N9 74° | 25.33 |

CC(=O)NCN(CNN)[C@@H]1CCC[C@H]2CCC[C@H]2CC1

| conformer | shape | energy above the lowest (kJ/mol) |
| --- | --- | --- |
| 1 | C1-C2-N4-C5 -171°; C2-N4-C5-N6 82°; N4-C5-N6-C7 93°; C5-N6-C7-N8 -68°; N6-C7-N8-N9 -177° | 0.00 |
| 2 | C1-C2-N4-C5 -178°; C2-N4-C5-N6 169°; N4-C5-N6-C7 55°; C5-N6-C7-N8 -90°; N6-C7-N8-N9 -173° | 1.00 |
| 3 | C1-C2-N4-C5 172°; C2-N4-C5-N6 -105°; N4-C5-N6-C7 -82°; C5-N6-C7-N8 72°; N6-C7-N8-N9 176° | 2.76 |
| 4 | C1-C2-N4-C5 180°; C2-N4-C5-N6 105°; N4-C5-N6-C7 156°; C5-N6-C7-N8 -73°; N6-C7-N8-N9 -176° | 3.26 |
| 5 | C1-C2-N4-C5 176°; C2-N4-C5-N6 -177°; N4-C5-N6-C7 63°; C5-N6-C7-N8 -91°; N6-C7-N8-N9 -175° | 3.96 |

CC(=O)NCN(N)[C@@H]1CCC[C@H](C)O1

| conformer | shape | energy above the lowest (kJ/mol) |
| --- | --- | --- |
| 1 | C1-C2-N4-C5 180°; C2-N4-C5-N6 -104°; N4-C5-N6-N7 70°; C5-N6-N7-H21 -74°; C5-N6-C8-C9 69°; N6 on C8 equatorial; C13 on C12 equatorial | 0.00 |
| 2 | C1-C2-N4-C5 174°; C2-N4-C5-N6 -100°; N4-C5-N6-N7 71°; C5-N6-N7-H21 -76°; C5-N6-C8-C9 71°; N6 on C8 equatorial; C13 on C12 equatorial | 0.10 |
| 3 | C1-C2-N4-C5 -9°; C2-N4-C5-N6 -72°; N4-C5-N6-N7 -67°; C5-N6-N7-H21 -46°; C5-N6-C8-C9 -174°; N6 on C8 equatorial; C13 on C12 equatorial | 3.85 |
| 4 | C1-C2-N4-C5 7°; C2-N4-C5-N6 73°; N4-C5-N6-N7 66°; C5-N6-N7-H21 -71°; C5-N6-C8-C9 68°; N6 on C8 equatorial; C13 on C12 equatorial | 6.72 |
| 5 | C1-C2-N4-C5 -178°; C2-N4-C5-N6 125°; N4-C5-N6-N7 141°; C5-N6-N7-H21 -69°; C5-N6-C8-C9 59°; N6 on C8 equatorial; C13 on C12 equatorial | 8.12 |

CC(=O)NCN(c1ccc(C)nc1)C1CCCC1

| conformer | shape | energy above the lowest (kJ/mol) |
| --- | --- | --- |
| 1 | C1-C2-N4-C5 -176°; C2-N4-C5-N6 101°; N4-C5-N6-C7 62°; C5-N6-C7-C8 -104°; C5-N6-C14-C15 -173° | 0.00 |
| 2 | C1-C2-N4-C5 176°; C2-N4-C5-N6 -124°; N4-C5-N6-C7 92°; C5-N6-C7-C8 -22°; C5-N6-C14-C15 -75° | 6.48 |
| 3 | C1-C2-N4-C5 170°; C2-N4-C5-N6 -117°; N4-C5-N6-C7 60°; C5-N6-C7-C8 32°; C5-N6-C14-C15 -66° | 6.53 |
| 4 | C1-C2-N4-C5 -172°; C2-N4-C5-N6 110°; N4-C5-N6-C7 -56°; C5-N6-C7-C8 -50°; C5-N6-C14-C15 -178° | 8.86 |
| 5 | C1-C2-N4-C5 -174°; C2-N4-C5-N6 127°; N4-C5-N6-C7 123°; C5-N6-C7-C8 -53°; C5-N6-C14-C15 43° | 11.07 |

CC(=O)NCN(c1nc(CCNN)ns1)[C@@H](NN)C(=O)O

| conformer | shape | energy above the lowest (kJ/mol) |
| --- | --- | --- |
| 1 | C1-C2-N4-C5 -175°; C2-N4-C5-N6 121°; N4-C5-N6-C7 -71°; C5-N6-C7-N8 172°; N8-C9-C10-C11 -45°; hydrogen bond N12-H···N8 2.28 Å | 0.00 |
| 2 | C1-C2-N4-C5 177°; C2-N4-C5-N6 -103°; N4-C5-N6-C7 -79°; C5-N6-C7-N8 175°; N8-C9-C10-C11 174°; hydrogen bond N17-H···O3 2.04 Å | 5.95 |
| 3 | C1-C2-N4-C5 -171°; C2-N4-C5-N6 120°; N4-C5-N6-C7 -69°; C5-N6-C7-N8 166°; N8-C9-C10-C11 67°; hydrogen bond N18-H···O20 2.30 Å | 10.17 |
| 4 | C1-C2-N4-C5 -170°; C2-N4-C5-N6 84°; N4-C5-N6-C7 79°; C5-N6-C7-N8 176°; N8-C9-C10-C11 -58°; hydrogen bond O21-H···N8 1.74 Å | 11.30 |
| 5 | C1-C2-N4-C5 -171°; C2-N4-C5-N6 85°; N4-C5-N6-C7 79°; C5-N6-C7-N8 175°; N8-C9-C10-C11 -178°; hydrogen bond O21-H···N8 1.76 Å | 12.43 |